## Proton affinities (calculated, isolated molecules, 298.15 K, machine-learned potential, ±2 kJ/mol)

### NC(=O)COC(=O)CO

ion formed: atom, proton affinity (kJ/mol)
NC(=[OH+])COC(=O)CO: O, 870

### CNC(=O)CC(C)(C)C

CNC(=[OH+])CC(C)(C)C: O, 912

### CNc1ccccc1O

C[NH2+]c1ccccc1O: N, 931

### CC(=O)ON=CC1CC1

CC(=O)O[NH+]=CC1CC1: N, 906
CC(=[OH+])ON=CC1CC1: O, 882
CC(=O)[OH+]N=CC1CC1: O, 770

### CC(=O)ON=CCC#N

CC(=O)O[NH+]=CCC#N: N, 842
CC(=O)ON=CCC#[NH+]: N, 794

### C=CCC#CCC(=O)O

C=CCC#CCC(O)=[OH+]: O, 822
C=CCC#CCC(=O)[OH2+]: O, 739

### O=C(O)CC(F)(F)F

OC(=[OH+])CC(F)(F)F: O, 760

### Cc1ccnc(O)c1F

Cc1cc[nH+]c(O)c1F: N, 915
Cc1ccnc([OH2+])c1F: O, 731

### OB(O)CC(O)(O)O

OB([OH2+])CC(O)(O)O: O, 772

### CC(=O)OCC(C)CF

CC(=[OH+])OCC(C)CF: O, 845
CC(=O)[OH+]CC(C)CF: O, 779

### CN(C)c1ccncc1

CN(C)c1cc[nH+]cc1: N, 1006
C[NH+](C)c1ccncc1: N, 901